Bond strengths of N#CCN=CCBr (calculated, gas phase, 298.15 K, ±0.4 kcal/mol)

| bond | radicals formed | bond dissociation enthalpy (kcal/mol) |
| --- | --- | --- |
| C-Br | [CH2]C=NCC#N + [Br] | 58.6 |
| C-N | [CH2]C#N + [N]=CCBr | 66.1 |
| C-H | N#C[CH]N=CCBr + [H] | 82.9 |
| C-H | N#CCN=C[CH]Br + [H] | 88.9 |
| C-C | [CH]=NCC#N + [CH2]Br | 90.1 |
| C-H | N#CCN=[C]CBr + [H] | 100.1 |
| C-C | [C]#N + [CH2]N=CCBr | 103.9 |